Computed tautomers (isolated molecules, 298.15 K, from a machine-learned potential, ±2 kJ/mol)

{"tautomer_a": "N=C(O)c1ccc(C2CC2)nn1", "tautomer_b": "NC(=O)c1ccc(C2CC2)nn1", "delta_h_a_to_b_kj_per_mol": -48.9, "delta_g_a_to_b_kj_per_mol": -51.4, "b_at_equilibrium": ">99"}